# Conformers of C#C[C@H]1COC(=O)[C@H]1[C@@H]1CO1 (computed, gas phase, atoms numbered as in the SMILES, hydrogens last, from a machine-learned potential, ±0.004 eV)

conformer: shape, ΔE (eV)
1: C6-C8-C9-C10 -91°, 0.000
2: C6-C8-C9-C10 -84°, 0.039
3: C6-C8-C9-C10 15°, 0.088
4: C6-C8-C9-C10 4°, 0.119